Conformers (computed, isolated molecules, atoms numbered as in the SMILES, hydrogens last, ±0.1 kcal/mol):

**COC(=O)C[C@](O)(C#N)c1ccc([N+](=O)[O-])cc1**

| conformer | shape | relative energy (kcal/mol) |
| --- | --- | --- |
| 1 | C1-O2-C3-O4 0°; O2-C3-C5-C6 152°; C3-C5-C6-O7 59°; C5-C6-O7-H24 -50°; C5-C6-C10-C11 -102°; hydrogen bond O7-H···O4 1.91 Å | 0.00 |
| 2 | C1-O2-C3-O4 0°; O2-C3-C5-C6 154°; C3-C5-C6-O7 58°; C5-C6-O7-H24 -50°; C5-C6-C10-C11 -92°; hydrogen bond O7-H···O4 1.91 Å | 0.04 |
| 3 | C1-O2-C3-O4 0°; O2-C3-C5-C6 -143°; C3-C5-C6-O7 -63°; C5-C6-O7-H24 45°; C5-C6-C10-C11 -115°; hydrogen bond O7-H···O4 1.91 Å | 1.61 |
| 4 | C1-O2-C3-O4 -3°; O2-C3-C5-C6 -39°; C3-C5-C6-O7 69°; C5-C6-O7-H24 -51°; C5-C6-C10-C11 -104° | 2.57 |

**COC(=O)C[C@](O)(C#N)c1ccncc1**

| conformer | shape | relative energy (kcal/mol) |
| --- | --- | --- |
| 1 | C1-O2-C3-O4 0°; O2-C3-C5-C6 152°; C3-C5-C6-O7 59°; C5-C6-O7-H21 -50°; C5-C6-C10-C11 -98°; hydrogen bond O7-H···O4 1.92 Å | 0.00 |
| 2 | C1-O2-C3-O4 0°; O2-C3-C5-C6 -145°; C3-C5-C6-O7 -61°; C5-C6-O7-H21 45°; C5-C6-C10-C11 -112°; hydrogen bond O7-H···O4 1.90 Å | 1.56 |
| 3 | C1-O2-C3-O4 -3°; O2-C3-C5-C6 -40°; C3-C5-C6-O7 69°; C5-C6-O7-H21 -51°; C5-C6-C10-C11 -104° | 2.51 |

**COC(=O)C[C@](O)(F)C#N**

| conformer | shape | relative energy (kcal/mol) |
| --- | --- | --- |
| 1 | C1-O2-C3-O4 0°; O2-C3-C5-C6 147°; C3-C5-C6-O7 56°; C5-C6-O7-H16 -43°; hydrogen bond O7-H···O4 1.87 Å | 0.00 |
| 2 | C1-O2-C3-O4 0°; O2-C3-C5-C6 -149°; C3-C5-C6-O7 -57°; C5-C6-O7-H16 44°; hydrogen bond O7-H···O4 1.89 Å | 1.96 |
| 3 | C1-O2-C3-O4 0°; O2-C3-C5-C6 168°; C3-C5-C6-O7 -65°; C5-C6-O7-H16 169° | 3.89 |
| 4 | C1-O2-C3-O4 3°; O2-C3-C5-C6 38°; C3-C5-C6-O7 -69°; C5-C6-O7-H16 48° | 4.88 |